Effects of one substituent (computed, gas phase, 298.15 K, machine-learned potential, ±2 kJ/mol)

Bond dissociation enthalpy:

substituent: molecule, product, bond dissociation enthalpy (kJ/mol)
hydroxy: C#CCC(N)CO, C#C[CH]C(N)CO + [H], 375
amino: C#CCC(N)CN, C#C[CH]C(N)CN + [H], 376
isopropyl: C#CCC(N)CC(C)C, C#C[CH]C(N)CC(C)C + [H], 376
acetoxy: C#CCC(N)COC(C)=O, C#C[CH]C(N)COC(C)=O + [H], 376
acetamido: C#CCC(N)CNC(C)=O, C#C[CH]C(N)CNC(C)=O + [H], 377
ethyl: C#CCC(N)CCC, C#C[CH]C(N)CCC + [H], 377
chloro: C#CCC(N)CCl, C#C[CH]C(N)CCl + [H], 377
bromo: C#CCC(N)CBr, C#C[CH]C(N)CBr + [H], 378
methoxycarbonyl: C#CCC(N)CC(=O)OC, C#C[CH]C(N)CC(=O)OC + [H], 378
methyl: C#CCC(N)CC, C#C[CH]C(N)CC + [H], 378
trifluoromethyl: C#CCC(N)CC(F)(F)F, C#C[CH]C(N)CC(F)(F)F + [H], 380
ethynyl: C#CCC(N)CC#C, C#C[CH]C(N)CC#C + [H], 380

H: CC#CC(C)(O)O, CC#CC(C)([O])O + [H], 452
4-(trifluoromethyl)phenyl: CC#CC(O)(O)Cc1ccc(C(F)(F)F)cc1, CC#CC([O])(O)Cc1ccc(C(F)(F)F)cc1 + [H], 455
4-fluorophenyl: CC#CC(O)(O)Cc1ccc(F)cc1, CC#CC([O])(O)Cc1ccc(F)cc1 + [H], 456
methylthio: CC#CC(O)(O)CSC, CC#CC([O])(O)CSC + [H], 457
fluoromethyl: CC#CC(O)(O)CCF, CC#CC([O])(O)CCF + [H], 460
ethynyl: C#CCC(O)(O)C#CC, C#CCC([O])(O)C#CC + [H], 460
carboxy: CC#CC(O)(O)CC(=O)O, CC#CC([O])(O)CC(=O)O + [H], 465

Oxime formation with NO:

substituent: molecule, product, reaction enthalpy (kJ/mol)
trimethylsilyl: C[Si](C)(C)C(=O)C1CO1, C[Si](C)(C)C(=NO)C1CO1 + O, -74
4-pyridyl: O=C(c1ccncc1)C1CO1, ON=C(c1ccncc1)C1CO1 + O, -53
ethynyl: C#CC(=O)C1CO1, C#CC(=NO)C1CO1 + O, -52
methoxycarbonyl: COC(=O)C(=O)C1CO1, COC(=O)C(=NO)C1CO1 + O, -48
aminomethyl: NCC(=O)C1CO1, NCC(=NO)C1CO1 + O, -45
methoxymethyl: COCC(=O)C1CO1, COCC(=NO)C1CO1 + O, -45
dimethylphosphino: CP(C)C(=O)C1CO1, CP(C)C(=NO)C1CO1 + O, -45
allyl: C=CCC(=O)C1CO1, C=CCC(=NO)C1CO1 + O, -45
methyl: CC(=O)C1CO1, CC(=NO)C1CO1 + O, -44
hydroxymethyl: O=C(CO)C1CO1, OCC(=NO)C1CO1 + O, -40
2-hydroxyethyl: O=C(CCO)C1CO1, OCCC(=NO)C1CO1 + O, -31
cyclopropyl: O=C(C1CC1)C1CO1, ON=C(C1CC1)C1CO1 + O, -30